Calculated molecules in contact (gas phase, best geometry found, against the relaxed molecules far apart, from a machine-learned potential, ±0.4 kJ/mol)

pair                                                          binding energy (kJ/mol)
chloroform, ClC(Cl)Cl with chlorobenzene, Clc1ccccc1          21.7
C=CF with toluene, Cc1ccccc1                                  14.3
methoxide, C[O-] with fluorobenzene, Fc1ccccc1                68.0
CP(C)C1CC1 with chlorobenzene, Clc1ccccc1                     18.6
CSSCC#N with water, O                                         14.8
NC[C@@H]1N[C@@H]1Cl with aniline, Nc1ccccc1                   25.9
C=CCC(=O)Br with hydrogen fluoride, F                         28.4
FC[C@@H](F)Cl with acetonitrile, CC#N                         18.0
N-methylacetamide, CNC(C)=O with nitromethane, C[N+](=O)[O-]  34.7
chloride, [Cl-] with nitromethane, C[N+](=O)[O-]              66.5
bromide, [Br-] with chloroform, ClC(Cl)Cl                     65.0
COC(=N)CBr with methanol, CO                                  30.8